Vibrations of C/C(=C/C(N)=O)c1ccc(F)cc1, C10H10FNO (computed, isolated molecules, harmonic)

Vibrational wavenumbers, cm⁻¹: 23, 48, 74, 138, 158, 192, 198, 256, 294, 337, 391, 412, 422, 437, 510, 531, 556, 578, 598, 648, 686, 743, 747, 835, 843, 856, 872, 925, 963, 984, 1033, 1038, 1065, 1088, 1115, 1121, 1179, 1234, 1269, 1305, 1324, 1370, 1396, 1418, 1436, 1487, 1494, 1551, 1625, 1633, 1656, 1687, 1750, 3035, 3098, 3135, 3181, 3189, 3191, 3217, 3218, 3595, 3731
Zero-point energy: 4.905 eV
Entropy at 298.15 K (vibrations below 60 cm^-1 counted as 60): 457.0 J/(mol K)
Rotational constants (GHz): 1.349, 0.504, 0.413